# Calculated isomers (isolated molecules, 298.15 K)

## C4H9BO4S (±0.8 kJ/mol)

isomer: ΔH relative to the lowest isomer listed (kJ/mol)
- CS(=O)(=O)[C@@H]1C[C@H]1B(O)O: 6.5
- CS(=O)(=O)[C@@H]1C[C@@H]1B(O)O: 0.0

## C8H13FO (±0.8 kJ/mol)

- F[C@@H](CC1CCC1)[C@@H]1CO1: 2.2
- F[C@@H](CC1CCC1)[C@H]1CO1: 0.0

## C10H17FO (±0.9 kJ/mol)

- C=C[C@@H](CF)O/C=C\C(C)(C)C: 6.0
- C=C[C@@H](CF)O/C=C/C(C)(C)C: 0.0

## C10H13NS2 (±2 kJ/mol)

- CS[C@@H]1CC[C@H]2c3scnc3[C@H]2C1: 117.7
- C1Cc2snc(SC3CCC3)c2C1: 71.7
- C=C(C)CSSCc1ccncc1: 16.8
- C=CCSSCc1ccc(N)cc1: 0.0

## C11H15BFN3O2 (±1.2 kJ/mol)

- C[C@@]1(B(O)O)CCC[C@H]1/N=C\c1cnc(F)nc1: 38.1
- C[C@@]1(B(O)O)CCC[C@@H]1/N=C\c1cnc(F)nc1: 22.4
- C[C@@]1(B(O)O)CCC[C@@H]1/N=C/c1cnc(F)nc1: 4.3
- C[C@@]1(B(O)O)CCC[C@H]1/N=C/c1cnc(F)nc1: 0.0

## C15H20F3NO3 (±1.3 kJ/mol)

- CO[C@@H](O[C@@H]1CNC[C@H](C)[C@@H]1OC(F)(F)F)c1ccccc1: 2.9
- CO[C@@H](O[C@@H]1CNC[C@H](C)[C@H]1OC(F)(F)F)c1ccccc1: 1.4
- CO[C@@H](O[C@@H]1CNC[C@@H](C)[C@H]1OC(F)(F)F)c1ccccc1: 0.3
- CO[C@@H](O[C@@H]1CNC[C@@H](C)[C@@H]1OC(F)(F)F)c1ccccc1: 0.0